Reaction enthalpies from bond strengths (calculated, gas phase, 298.15 K, bond dissociation enthalpies in kJ/mol, machine-learned potential, ±2 kJ/mol):

OCCC(O)CBr + hydrogen, [H][H] -> water, O + CCC(O)CBr: ΔH -85 kJ/mol
  broken: O-C in OCCC(O)CBr 402, H-H in hydrogen, [H][H] 435
  formed: O-H in water, O 496, C-H in CCC(O)CBr 426

COc1ccc(C=Cc2ccccc2)cc1 + hydrogen fluoride, F -> COc1ccc(F)cc1 + styrene, C=Cc1ccccc1: ΔH 71 kJ/mol
  broken: C-C in COc1ccc(C=Cc2ccccc2)cc1 494, F-H in hydrogen fluoride, F 570
  formed: C-F in COc1ccc(F)cc1 529, C-H in styrene, C=Cc1ccccc1 464

C1=C(C2CO2)C1Cc1ccccc1 + methane, C -> toluene, Cc1ccccc1 + CC1C=C1C1CO1: ΔH 18 kJ/mol
  broken: C-C in C1=C(C2CO2)C1Cc1ccccc1 416, C-H in methane, C 438
  formed: C-C in toluene, Cc1ccccc1 431, C-H in CC1C=C1C1CO1 405

CC(=O)NCN=CCCl + water, O -> CC(=O)NCO + N=CCCl: ΔH 25 kJ/mol
  broken: C-N in CC(=O)NCN=CCCl 301, O-H in water, O 496
  formed: C-O in CC(=O)NCO 389, N-H in N=CCCl 383